Calculated electron affinities of radicals (gas phase, 298.15 K, machine-learned potential, ±2 kJ/mol)

{"radical": "CC(C)(C)c1cc(C[NH])[nH]n1", "anion": "CC(C)(C)c1cc(C[NH-])[nH]n1", "electron_affinity_kj_per_mol": 140.4}
{"radical": "CC(C)(C)C1=N[N]C(CN)=C1", "anion": "CC(C)(C)c1cc(CN)[n-]n1", "electron_affinity_kj_per_mol": 277.2}